Calculated geometry and vibrations (gas phase, Å, at the energy minimum):

**N#CC[C@@H](NO)C(=O)O, C4H6N2O3**

15
N#CC[C@@H](NO)C(=O)O
H 1.4579 -0.6037 -0.0515
H 1.0360 1.8587 0.2801
O -1.7645 -0.7970 0.2594
H -0.3061 -2.0465 -0.0342
O -0.0228 -1.0095 -2.2298
N 1.2182 0.7116 3.2042
H -0.6095 1.4913 0.7563
C 0.8553 0.8828 2.1205
O -0.0137 1.2218 -1.9873
C 0.1057 0.1240 -1.5179
N -0.4097 -1.2002 0.5153
H -0.2471 -0.7495 -3.1320
H -2.1568 -0.8047 1.1356
C 0.4494 -0.1831 -0.0661
C 0.4077 1.1041 0.7474

Harmonic vibrations (cm^-1): 50, 63, 119, 132, 215, 252, 335, 365, 379, 434, 493, 532, 612, 632, 753, 829, 919, 927, 991, 1003, 1087, 1151, 1180, 1254, 1281, 1342, 1366, 1382, 1410, 1472, 1506, 1826, 2304, 3063, 3091, 3140, 3500, 3776, 3828
Zero-point energy: 3.037 eV
Entropy at 298.15 K (vibrations below 60 cm^-1 counted as 60): 400.7 J/(mol K)
Rotational constants (GHz): 2.791, 1.092, 0.910

**C=C[C@@H]1C(=O)NC(=O)[C@H]1C=O, C7H7NO3**

18
C=C[C@@H]1C(=O)NC(=O)[C@H]1C=O
C -2.3354 0.2256 0.9946
O 2.8857 -0.5414 0.7656
O 0.5967 2.6543 -0.2141
C -0.4013 0.0076 -0.5973
H 2.0500 -2.1635 -1.1347
H 0.2872 0.1178 1.4763
H -3.3713 0.0378 1.2336
H 1.9201 2.0184 1.1658
C -1.8149 -0.2132 -0.1484
C 1.8214 -0.5605 0.2038
O -0.3764 -1.9185 -2.1090
C 1.0894 1.8011 0.4780
H -2.4306 -0.7584 -0.8528
C 0.1626 -1.2296 -1.2856
H -1.7624 0.7929 1.7156
C 0.6309 0.3570 0.4660
N 1.4491 -1.4263 -0.8018
H -0.4007 0.7989 -1.3557

Harmonic vibrations (cm^-1): 35, 90, 94, 136, 160, 190, 240, 316, 424, 448, 534, 585, 613, 632, 655, 661, 700, 732, 841, 925, 939, 966, 1011, 1018, 1034, 1089, 1170, 1197, 1226, 1237, 1285, 1323, 1349, 1376, 1377, 1412, 1460, 1695, 1779, 1804, 1847, 2990, 3025, 3055, 3152, 3178, 3244, 3618
Zero-point energy: 3.649 eV
Entropy at 298.15 K (vibrations below 60 cm^-1 counted as 60): 416.6 J/(mol K)
Rotational constants (GHz): 1.237, 1.166, 0.745